Distorted molecules: calculated positions (Å) and forces (kcal/mol/Å, ±0.2); atoms in the order of the SMILES, hydrogens last

C=C[C@H](S/C=C\[S@](C)=O)N(C)C

Energy above the relaxed shape: 8.7 kcal/mol

Positions:
C1 -2.886 -0.503 -1.628
C2 -2.109 -1.011 -0.705
C3 -0.623 -1.252 -0.899
S4 0.286 -0.855 0.636
C5 -0.312 0.709 1.070
C6 0.321 1.564 1.923
S7 1.942 1.207 2.556
C8 1.439 0.419 4.042
O9 2.449 2.588 2.915
N10 -0.075 -0.723 -2.103
C11 0.132 0.688 -2.139
C12 1.169 -1.419 -2.503
H13 -2.503 -0.203 -2.602
H14 -3.901 -0.360 -1.436
H15 -2.486 -1.273 0.277
H16 -0.446 -2.332 -0.917
H17 -1.284 0.945 0.677
H18 -0.135 2.468 2.172
H19 0.813 1.068 4.612
H20 2.376 0.203 4.587
H21 0.974 -0.509 3.750
H22 0.965 0.991 -1.437
H23 -0.809 1.200 -1.756
H24 0.345 1.032 -3.147
H25 1.984 -1.213 -1.792
H26 1.455 -1.043 -3.467
H27 0.977 -2.440 -2.531

Forces:
C1 12.7 10.3 -28.8
C2 30.6 -8.3 15.5
C3 -11.5 -6.8 0.8
S4 13.0 -2.6 13.2
C5 15.5 16.4 19.1
C6 -3.0 -63.2 -34.0
S7 1.5 55.7 -12.2
C8 26.4 -12.5 10.9
O9 -0.4 -30.0 -2.9
N10 13.8 -21.7 -18.2
C11 -15.9 33.3 38.6
C12 -9.4 47.1 19.7
H13 -1.3 -4.0 5.7
H14 -34.1 4.4 4.8
H15 -1.0 -1.8 -2.0
H16 -3.9 0.4 -1.5
H17 -6.7 5.7 -2.6
H18 -7.7 32.7 14.4
H19 -11.1 7.5 8.1
H20 -11.2 1.7 -3.4
H21 -8.0 -7.9 2.2
H22 -13.0 -2.0 -16.4
H23 26.8 -10.0 -14.1
H24 0.6 -1.3 -0.4
H25 -1.6 -0.9 -1.5
H26 3.3 -0.2 -10.1
H27 -4.6 -42.2 -4.9

CC(=O)O/C=C(\C)OC(C)=O

Energy above the relaxed shape: 12.4 kcal/mol

Positions:
C1 -2.157 -1.206 3.314
C2 -1.852 -1.364 1.857
O3 -2.441 -2.062 1.079
O4 -0.786 -0.587 1.517
C5 -0.408 -0.603 0.190
C6 0.658 0.091 -0.190
C7 1.559 0.909 0.664
O8 1.017 -0.034 -1.536
C9 0.826 1.069 -2.310
C10 1.302 0.812 -3.707
O11 0.341 2.087 -1.903
H12 -2.978 -1.861 3.581
H13 -2.422 -0.171 3.516
H14 -1.275 -1.445 3.903
H15 -1.012 -1.196 -0.477
H16 2.581 0.540 0.580
H17 1.539 1.949 0.345
H18 1.245 0.849 1.702
H19 1.111 1.687 -4.316
H20 2.579 0.543 -3.691
H21 0.786 -0.054 -4.116

Forces:
C1 0.0 -0.4 -0.3
C2 -0.2 -0.8 -0.8
O3 0.5 0.8 0.9
O4 -0.3 -0.1 0.2
C5 0.7 0.2 -0.7
C6 -0.7 0.1 0.6
C7 -0.3 -0.1 -0.7
O8 -0.5 -0.1 0.2
C9 5.8 -2.5 0.7
C10 77.5 -15.5 1.8
O11 -0.6 0.7 -1.2
H12 0.0 0.0 0.0
H13 0.0 0.3 0.2
H14 0.0 0.1 0.0
H15 0.0 0.1 0.2
H16 0.1 0.0 0.1
H17 0.1 -0.3 0.2
H18 -0.1 0.0 0.1
H19 4.3 -0.2 -0.3
H20 -90.8 19.0 -1.1
H21 4.5 -1.6 0.0

C=C/C=C(/N)C(=O)c1ccc(C)cc1

Energy above the relaxed shape: 87.2 kcal/mol

Positions:
C1 -0.020 2.270 -2.789
C2 0.314 1.903 -1.491
C3 1.576 1.945 -0.987
C4 2.050 1.604 0.288
N5 3.365 1.839 0.694
C6 1.121 0.927 1.327
O7 1.348 1.343 2.517
C8 0.218 -0.090 0.978
C9 0.442 -0.938 -0.270
C10 -0.607 -1.959 -0.411
C11 -1.568 -2.172 0.503
C12 -2.668 -3.329 0.218
C13 -1.758 -1.261 1.565
C14 -0.846 -0.277 1.833
H15 0.690 2.720 -3.357
H16 -1.038 2.253 -3.173
H17 -0.541 1.529 -0.839
H18 2.327 2.581 -1.615
H19 3.352 1.862 1.575
H20 3.772 2.558 0.296
H21 1.174 -0.825 -0.835
H22 -0.502 -2.586 -1.313
H23 -3.561 -2.815 -0.226
H24 -2.244 -3.959 -0.534
H25 -2.878 -3.756 1.021
H26 -2.607 -1.603 2.351
H27 -0.981 0.291 2.706

Forces:
C1 -34.9 -25.8 75.2
C2 -115.8 -12.7 -45.1
C3 117.0 38.3 41.1
C4 -38.1 -13.2 -44.5
N5 -84.0 -104.5 -131.7
C6 99.5 82.8 55.4
O7 -25.1 -31.8 -62.3
C8 8.3 -53.8 -79.4
C9 -230.9 -19.2 204.1
C10 101.6 33.5 -52.8
C11 -80.7 -20.1 12.1
C12 62.7 153.0 -151.9
C13 -47.9 -66.7 40.9
C14 -16.8 -23.4 -13.1
H15 46.7 23.9 -41.7
H16 5.7 -3.1 6.9
H17 29.1 9.8 -21.3
H18 -26.8 -32.0 22.1
H19 12.2 5.7 202.9
H20 55.6 97.2 -56.2
H21 144.3 24.3 -115.1
H22 -5.8 3.5 15.1
H23 16.2 -12.5 11.3
H24 1.9 -14.3 -5.4
H25 -44.3 -91.0 158.4
H26 45.3 31.2 -43.1
H27 4.8 21.0 18.2